Bond lengths and angles (calculated, gas phase, atoms numbered as in the SMILES, hydrogens last):

**C[S@](=O)CCC(F)F**

| bond | length (Å) |
| --- | --- |
| C1-S2 | 1.793 |
| S2=O3 | 1.485 |
| S2-C4 | 1.806 |
| C4-C5 | 1.524 |
| C5-C6 | 1.509 |
| C6-F7 | 1.360 |
| C6-F8 | 1.365 |

| angle | value (degrees) |
| --- | --- |
| C1-S2-O3 | 106.8 |
| C1-S2-C4 | 96.2 |
| O3-S2-C4 | 106.8 |
| S2-C4-C5 | 110.5 |
| C4-C5-C6 | 112.9 |
| C5-C6-F7 | 108.8 |
| C5-C6-F8 | 109.2 |
| F7-C6-F8 | 106.8 |

**C[S@](=O)CC[C@H]1CO1**

| bond | length (Å) |
| --- | --- |
| C1-S2 | 1.794 |
| S2=O3 | 1.483 |
| S2-C4 | 1.803 |
| C4-C5 | 1.521 |
| C5-C6 | 1.499 |
| C6-C7 | 1.460 |
| C7-O8 | 1.432 |
| O8-C6 | 1.432 |

| angle | value (degrees) |
| --- | --- |
| C1-S2-O3 | 106.9 |
| C1-S2-C4 | 96.3 |
| O3-S2-C4 | 106.4 |
| S2-C4-C5 | 109.4 |
| C4-C5-C6 | 110.7 |
| C5-C6-C7 | 121.8 |
| C5-C6-O8 | 115.4 |
| C7-C6-O8 | 59.4 |
| C6-C7-O8 | 59.3 |
| C7-O8-C6 | 61.3 |

**C[S@](=O)CC[C@@H]1CO1**

| bond | length (Å) |
| --- | --- |
| C1-S2 | 1.794 |
| S2=O3 | 1.484 |
| S2-C4 | 1.807 |
| C4-C5 | 1.523 |
| C5-C6 | 1.500 |
| C6-C7 | 1.460 |
| C7-O8 | 1.432 |
| O8-C6 | 1.433 |

| angle | value (degrees) |
| --- | --- |
| C1-S2-O3 | 107.1 |
| C1-S2-C4 | 95.9 |
| O3-S2-C4 | 106.1 |
| S2-C4-C5 | 110.2 |
| C4-C5-C6 | 112.1 |
| C5-C6-C7 | 121.6 |
| C5-C6-O8 | 115.1 |
| C7-C6-O8 | 59.3 |
| C6-C7-O8 | 59.4 |
| C7-O8-C6 | 61.3 |

**C[S@](=O)CC[S@](C)=O**

| bond | length (Å) |
| --- | --- |
| C1-S2 | 1.793 |
| S2=O3 | 1.485 |
| S2-C4 | 1.810 |
| C4-C5 | 1.517 |
| C5-S6 | 1.810 |
| S6-C7 | 1.793 |
| S6=O8 | 1.485 |

| angle | value (degrees) |
| --- | --- |
| C1-S2-O3 | 107.3 |
| C1-S2-C4 | 95.9 |
| O3-S2-C4 | 105.6 |
| S2-C4-C5 | 109.5 |
| C4-C5-S6 | 109.5 |
| C5-S6-C7 | 95.9 |
| C5-S6-O8 | 105.6 |
| C7-S6-O8 | 107.3 |

**C[S@](=O)CCc1ccc(Cl)cc1**

| bond | length (Å) |
| --- | --- |
| C1-S2 | 1.795 |
| S2=O3 | 1.485 |
| S2-C4 | 1.811 |
| C4-C5 | 1.528 |
| C5-C6 | 1.505 |
| C6:C7 | 1.394 |
| C7:C8 | 1.389 |
| C8:C9 | 1.388 |
| C9-Cl10 | 1.732 |
| C9:C11 | 1.387 |
| C11:C12 | 1.390 |
| C12:C6 | 1.394 |

| angle | value (degrees) |
| --- | --- |
| C1-S2-O3 | 106.9 |
| C1-S2-C4 | 96.0 |
| O3-S2-C4 | 105.9 |
| S2-C4-C5 | 109.6 |
| C4-C5-C6 | 112.9 |
| C5-C6-C7 | 120.7 |
| C5-C6-C12 | 120.6 |
| C7-C6-C12 | 118.6 |
| C6-C7-C8 | 121.2 |
| C7-C8-C9 | 119.0 |
| C8-C9-Cl10 | 119.4 |
| C8-C9-C11 | 121.1 |
| Cl10-C9-C11 | 119.5 |
| C9-C11-C12 | 119.2 |

**CC(C)(C)CCl**

| bond | length (Å) |
| --- | --- |
| C1-C2 | 1.525 |
| C2-C3 | 1.525 |
| C2-C4 | 1.529 |
| C2-C5 | 1.525 |
| C5-Cl6 | 1.791 |

| angle | value (degrees) |
| --- | --- |
| C1-C2-C3 | 110.2 |
| C1-C2-C4 | 109.6 |
| C1-C2-C5 | 110.6 |
| C3-C2-C4 | 109.5 |
| C3-C2-C5 | 110.7 |
| C4-C2-C5 | 106.1 |
| C2-C5-Cl6 | 113.7 |